# Calculated bond lengths and angles of C=C[C@@H]1CC[C@@H](OC)C1 (gas phase, atoms numbered as in the SMILES, hydrogens last)

| bond | length (Å) |
| --- | --- |
| C1=C2 | 1.333 |
| C2-C3 | 1.491 |
| C3-C4 | 1.533 |
| C4-C5 | 1.536 |
| C5-C6 | 1.539 |
| C6-O7 | 1.422 |
| O7-C8 | 1.408 |
| C6-C9 | 1.531 |
| C9-C3 | 1.531 |
| C1-H10 | 1.080 |
| C1-H11 | 1.082 |
| C2-H12 | 1.087 |
| C3-H13 | 1.093 |
| C4-H14 | 1.089 |
| C4-H15 | 1.093 |
| C5-H16 | 1.089 |
| C5-H17 | 1.088 |
| C6-H18 | 1.095 |
| C8-H19 | 1.093 |
| C8-H20 | 1.095 |
| C8-H21 | 1.086 |
| C9-H22 | 1.094 |
| C9-H23 | 1.089 |

| angle | value (degrees) |
| --- | --- |
| C1-C2-C3 | 124.8 |
| C2-C3-C4 | 114.1 |
| C2-C3-C9 | 114.1 |
| C4-C3-C9 | 101.3 |
| C3-C4-C5 | 104.5 |
| C4-C5-C6 | 106.3 |
| C5-C6-O7 | 107.3 |
| C5-C6-C9 | 104.9 |
| O7-C6-C9 | 111.6 |
| C6-O7-C8 | 112.7 |
| C6-C9-C3 | 103.9 |